Calculated positions (Å) and forces (eV/Å, ±0.009), one bond to hydrogen stretched or pressed. Atoms in the order of the SMILES, hydrogens last

molecule         bond     relaxed length (Å)  length (Å)  force on H, away from its neighbour (eV/Å)  energy above the relaxed shape (eV)
COc1ncccc1C(C)C  C10–H20  1.090               1.417       -4.474                                      0.990

COc1ncccc1C(C)C

C1: at (2.606, 1.018, 1.632); force (-0.009, 0.003, 0.035)
O2: at (1.653, 0.213, 0.944); force (0.016, -0.013, 0.010)
C3: at (0.634, 0.871, 0.352); force (-0.028, -0.003, -0.027)
N4: at (0.567, 2.181, 0.475); force (-0.022, 0.032, -0.007)
C5: at (-0.457, 2.810, -0.128); force (0.038, -0.030, 0.011)
C6: at (-1.415, 2.150, -0.865); force (-0.005, 0.008, 0.001)
C7: at (-1.315, 0.760, -0.986); force (-0.006, -0.045, 0.021)
C8: at (-0.283, 0.076, -0.371); force (-0.020, 0.041, 0.006)
C9: at (-0.118, -1.423, -0.410); force (0.161, 0.174, -0.301)
C10: at (-0.827, -2.074, -1.591); force (1.080, 1.476, -3.013)
C11: at (-0.599, -2.039, 0.906); force (-0.059, -0.086, -0.055)
H12: at (3.063, 1.737, 0.957); force (0.008, 0.000, -0.004)
H13: at (3.347, 0.321, 2.009); force (-0.009, 0.012, -0.002)
H14: at (2.136, 1.560, 2.451); force (0.009, -0.017, -0.019)
H15: at (-0.486, 3.884, -0.006); force (0.001, 0.009, 0.001)
H16: at (-2.217, 2.695, -1.337); force (-0.003, 0.004, -0.005)
H17: at (-2.050, 0.219, -1.565); force (0.026, 0.006, 0.001)
H18: at (0.952, -1.623, -0.500); force (-0.029, 0.004, 0.009)
H19: at (-1.911, -1.983, -1.508); force (0.055, 0.155, -0.260)
H20: at (-0.425, -1.500, -2.823); force (-1.300, -1.828, 3.871)
H21: at (-0.593, -3.137, -1.618); force (0.110, 0.081, -0.265)
H22: at (-1.670, -1.872, 1.028); force (-0.023, 0.002, 0.020)
H23: at (-0.083, -1.597, 1.756); force (0.011, 0.007, -0.036)
H24: at (-0.419, -3.114, 0.915); force (-0.002, 0.007, 0.009)